Effects of one substituent, computed (isolated molecules, 298.15 K, ±2 kJ/mol):

**Deprotonation enthalpy**

| substituent | molecule | product | deprotonation enthalpy (kJ/mol) |
| --- | --- | --- | --- |
| cyano | N#CCC(O)CO | N#CCC(O)C[O-] | 1476 |
| 4-(trifluoromethyl)phenyl | OCC(O)Cc1ccc(C(F)(F)F)cc1 | [O-]CC(O)Cc1ccc(C(F)(F)F)cc1 | 1488 |
| difluoromethyl | OCC(O)CC(F)F | [O-]CC(O)CC(F)F | 1488 |
| propargyl | C#CCCC(O)CO | C#CCCC(O)C[O-] | 1506 |
| methylthio | CSCC(O)CO | CSCC(O)C[O-] | 1509 |
| benzyl | OCC(O)CCc1ccccc1 | [O-]CC(O)CCc1ccccc1 | 1510 |
| vinyl | C=CCC(O)CO | C=CCC(O)C[O-] | 1516 |
| cyclobutyl | OCC(O)CC1CCC1 | [O-]CC(O)CC1CCC1 | 1518 |
| propynyl | CC#CCC(O)CO | CC#CCC(O)C[O-] | 1518 |
| isopropyl | CC(C)CC(O)CO | CC(C)CC(O)C[O-] | 1519 |
| methoxymethyl | COCCC(O)CO | COCCC(O)C[O-] | 1525 |
| H | CC(O)CO | CC(O)C[O-] | 1525 |

| substituent | molecule | product | deprotonation enthalpy (kJ/mol) |
| --- | --- | --- | --- |
| nitro | O=C(NCO)OC[N+](=O)[O-] | O=C(NCO)O[CH-][N+](=O)[O-] | 1438 |
| formyl | O=CCOC(=O)NCO | O=C[CH-]OC(=O)NCO | 1444 |
| acetyl | CC(=O)COC(=O)NCO | CC(=O)[CH-]OC(=O)NCO | 1459 |
| carboxy | O=C(O)COC(=O)NCO | O=C(O)[CH-]OC(=O)NCO | 1481 |
| methylsulfonyl | CS(=O)(=O)COC(=O)NCO | CS(=O)(=O)[CH-]OC(=O)NCO | 1496 |
| methoxycarbonyl | COC(=O)COC(=O)NCO | COC(=O)[CH-]OC(=O)NCO | 1500 |
| carbamoyl | NC(=O)COC(=O)NCO | NC(=O)[CH-]OC(=O)NCO | 1504 |
| cyano | N#CCOC(=O)NCO | N#C[CH-]OC(=O)NCO | 1520 |

**Proton affinity**

| substituent | molecule | product | proton affinity (kJ/mol) |
| --- | --- | --- | --- |
| cyano | N#Cc1nc(C=O)co1 | N#Cc1[nH+]c(C=O)co1 | 799 |
| trifluoromethyl | O=Cc1coc(C(F)(F)F)n1 | O=Cc1coc(C(F)(F)F)[nH+]1 | 817 |
| formyl | O=Cc1coc(C=O)n1 | O=Cc1coc(C=O)[nH+]1 | 837 |
| bromo | O=Cc1coc(Br)n1 | O=Cc1coc(Br)[nH+]1 | 852 |
| H | O=Cc1cocn1 | O=Cc1coc[nH+]1 | 854 |
| acetyl | CC(=O)c1nc(C=O)co1 | CC(=O)c1[nH+]c(C=O)co1 | 858 |
| hydroxy | O=Cc1coc(O)n1 | O=Cc1coc(O)[nH+]1 | 868 |
| mercapto | O=Cc1coc(S)n1 | O=Cc1coc(S)[nH+]1 | 873 |
| hydroxymethyl | O=Cc1coc(CO)n1 | O=Cc1coc(CO)[nH+]1 | 889 |
| methylthio | CSc1nc(C=O)co1 | CSc1[nH+]c(C=O)co1 | 892 |
| phenyl | O=Cc1coc(-c2ccccc2)n1 | O=Cc1coc(-c2ccccc2)[nH+]1 | 903 |
| benzyl | O=Cc1coc(Cc2ccccc2)n1 | O=Cc1coc(Cc2ccccc2)[nH+]1 | 911 |